Bond dissociation enthalpies of NC=CC[N+](=O)[O-] (computed, isolated molecules, 298.15 K, machine-learned potential, ±1.8 kJ/mol)

bond,radicals formed,bond dissociation enthalpy (kJ/mol)
C-H,NC=[C]C[N+](=O)[O-] + [H],478.0
C-H,N[C]=CC[N+](=O)[O-] + [H],448.8
C-N,[NH2] + [CH]=CC[N+](=O)[O-],445.6
C-C,[CH]=CN + [CH2][N+](=O)[O-],441.6
N-H,[NH]C=CC[N+](=O)[O-] + [H],380.9
C-H,NC=C[CH][N+](=O)[O-] + [H],333.9
C-N,[CH2]C=CN + O=[N+][O-],196.3